**Bond dissociation enthalpies, computed (isolated molecules, 298.15 K, machine-learned potential, ±0.5 kcal/mol)**

**OCc1nccc(-c2ccccc2)n1**

| bond | radicals formed | bond dissociation enthalpy (kcal/mol) |
| --- | --- | --- |
| C-H | O[CH]c1nccc(-c2ccccc2)n1 + hydrogen atom ([H]) | 80.3 |
| C-O | hydroxyl radical ([OH]) + [CH2]c1nccc(-c2ccccc2)n1 | 86.1 |
| C-C | [CH2]O + [c]1nccc(-c2ccccc2)n1 | 100.0 |
| C-H | OCc1n[c]cc(-c2ccccc2)n1 + hydrogen atom ([H]) | 107.2 |
| O-H | [O]Cc1nccc(-c2ccccc2)n1 + hydrogen atom ([H]) | 109.2 |
| C-H | OCc1nccc(-c2[c]cccc2)n1 + hydrogen atom ([H]) | 111.6 |
| C-H | OCc1nccc(-c2c[c]ccc2)n1 + hydrogen atom ([H]) | 112.8 |
| C-H | OCc1nccc(-c2cc[c]cc2)n1 + hydrogen atom ([H]) | 113.0 |
| C-H | OCc1nc[c]c(-c2ccccc2)n1 + hydrogen atom ([H]) | 113.5 |
| C-C | OCc1n[c]ccn1 + phenyl radical ([c]1ccccc1) | 114.6 |

**OCc1nccc(Cl)n1**

| bond | radicals formed | bond dissociation enthalpy (kcal/mol) |
| --- | --- | --- |
| C-H | O[CH]c1nccc(Cl)n1 + hydrogen atom ([H]) | 79.5 |
| C-O | hydroxyl radical ([OH]) + [CH2]c1nccc(Cl)n1 | 85.3 |
| C-Cl | OCc1n[c]ccn1 + chlorine atom ([Cl]) | 92.2 |
| C-C | [CH2]O + Clc1ccn[c]n1 | 100.7 |
| C-H | OCc1n[c]cc(Cl)n1 + hydrogen atom ([H]) | 107.9 |
| O-H | [O]Cc1nccc(Cl)n1 + hydrogen atom ([H]) | 109.4 |
| C-H | OCc1nc[c]c(Cl)n1 + hydrogen atom ([H]) | 116.5 |

**OCc1nccc(O)n1**

| bond | radicals formed | bond dissociation enthalpy (kcal/mol) |
| --- | --- | --- |
| C-H | O[CH]c1nccc(O)n1 + hydrogen atom ([H]) | 80.3 |
| C-O | hydroxyl radical ([OH]) + [CH2]c1nccc(O)n1 | 86.2 |
| C-C | [CH2]O + Oc1ccn[c]n1 | 100.7 |
| O-H | [O]c1ccnc(CO)n1 + hydrogen atom ([H]) | 103.1 |
| C-H | OCc1n[c]cc(O)n1 + hydrogen atom ([H]) | 108.8 |
| O-H | [O]Cc1nccc(O)n1 + hydrogen atom ([H]) | 109.3 |
| C-O | OCc1n[c]ccn1 + hydroxyl radical ([OH]) | 116.7 |
| C-H | OCc1nc[c]c(O)n1 + hydrogen atom ([H]) | 116.7 |

**Oc1ccnc(-c2ccccc2)n1**

| bond | radicals formed | bond dissociation enthalpy (kcal/mol) |
| --- | --- | --- |
| O-H | [O]c1ccnc(-c2ccccc2)n1 + hydrogen atom ([H]) | 103.2 |
| C-H | Oc1c[c]nc(-c2ccccc2)n1 + hydrogen atom ([H]) | 107.4 |
| C-H | Oc1ccnc(-c2c[c]ccc2)n1 + hydrogen atom ([H]) | 112.7 |
| C-H | Oc1ccnc(-c2cc[c]cc2)n1 + hydrogen atom ([H]) | 112.8 |
| C-H | Oc1ccnc(-c2[c]cccc2)n1 + hydrogen atom ([H]) | 113.6 |
| C-O | hydroxyl radical ([OH]) + [c]1ccnc(-c2ccccc2)n1 | 115.5 |
| C-H | Oc1[c]cnc(-c2ccccc2)n1 + hydrogen atom ([H]) | 116.5 |
| C-C | Oc1ccn[c]n1 + phenyl radical ([c]1ccccc1) | 117.8 |

**Oc1ccnc(C(F)(F)F)n1**

| bond | radicals formed | bond dissociation enthalpy (kcal/mol) |
| --- | --- | --- |
| C-C | Oc1ccn[c]n1 + F[C](F)F | 103.4 |
| O-H | [O]c1ccnc(C(F)(F)F)n1 + hydrogen atom ([H]) | 105.3 |
| C-H | Oc1c[c]nc(C(F)(F)F)n1 + hydrogen atom ([H]) | 109.1 |
| C-H | Oc1[c]cnc(C(F)(F)F)n1 + hydrogen atom ([H]) | 116.7 |
| C-O | hydroxyl radical ([OH]) + FC(F)(F)c1n[c]ccn1 | 117.3 |
| C-F | Oc1ccnc([C](F)F)n1 + fluorine atom ([F]) | 117.7 |

**Oc1ccnc(Cl)n1**

| bond | radicals formed | bond dissociation enthalpy (kcal/mol) |
| --- | --- | --- |
| C-Cl | Oc1ccn[c]n1 + chlorine atom ([Cl]) | 93.6 |
| O-H | [O]c1ccnc(Cl)n1 + hydrogen atom ([H]) | 104.4 |
| C-H | Oc1c[c]nc(Cl)n1 + hydrogen atom ([H]) | 108.8 |
| C-O | hydroxyl radical ([OH]) + Clc1n[c]ccn1 | 117.0 |
| C-H | Oc1[c]cnc(Cl)n1 + hydrogen atom ([H]) | 117.1 |

**Oc1ccnc(F)n1**

| bond | radicals formed | bond dissociation enthalpy (kcal/mol) |
| --- | --- | --- |
| O-H | [O]c1ccnc(F)n1 + hydrogen atom ([H]) | 104.3 |
| C-H | Oc1c[c]nc(F)n1 + hydrogen atom ([H]) | 109.2 |
| C-O | hydroxyl radical ([OH]) + Fc1n[c]ccn1 | 117.5 |
| C-H | Oc1[c]cnc(F)n1 + hydrogen atom ([H]) | 117.8 |
| C-F | Oc1ccn[c]n1 + fluorine atom ([F]) | 129.6 |

**Oc1nccc(Br)n1**

| bond | radicals formed | bond dissociation enthalpy (kcal/mol) |
| --- | --- | --- |
| C-Br | Oc1n[c]ccn1 + bromine atom ([Br]) | 76.8 |
| O-H | [O]c1nccc(Br)n1 + hydrogen atom ([H]) | 103.9 |
| C-H | Oc1n[c]cc(Br)n1 + hydrogen atom ([H]) | 107.7 |
| C-H | Oc1nc[c]c(Br)n1 + hydrogen atom ([H]) | 117.1 |
| C-O | hydroxyl radical ([OH]) + Brc1ccn[c]n1 | 118.6 |